Enthalpies of isomers, computed (isolated molecules, 298.15 K):

C6H12N2O3 (±0.5 kcal/mol):

isomer: relative enthalpy (kcal/mol)
CC(=O)OCNC(=O)[C@@H](C)N: 2.0
COC(=O)C/N=C(\CN)OC: 36.7
CC(=O)CNC(=O)NCCO: 11.6
CC(=O)[C@@H](N)C(=O)NCCO: 14.4
CO[C@@H]1CN(C(N)=O)CCO1: 24.6
CC(=O)OC[C@@H](N)CC(N)=O: 0.0

C3H6O2 (±0.2 kcal/mol):

CO/C=C\O: 0.0
C/C=C/OO: 48.1
C[C@@H]1COO1: 54.8
C=COOC: 55.3

C7H12S (±0.18 kcal/mol):

C=C[C@@H]1CC[C@H]1SC: 0.0
C=C[C@@H]1CC[C@@H]1SC: 1.2

C6H12N2O2 (±0.2 kcal/mol):

CN(C)C[C@@H](N=O)[C@@H]1CO1: 0.0
CN(C)C[C@@H](N=O)[C@H]1CO1: 0.2

C15H30N6Si (±0.3 kcal/mol):

C[C@@H]1NC[C@@]2(C)C[C@H](CNc3nc([Si](C)(C)C)n[nH]3)C[C@H]2N1: 4.2
C[C@@H]1NC[C@@]2(C)C[C@@H](CNc3nc([Si](C)(C)C)n[nH]3)C[C@H]2N1: 1.7
C[C@@H]1NC[C@]2(C)C[C@@H](CNc3nc([Si](C)(C)C)n[nH]3)C[C@H]2N1: 7.1
C[C@@H]1NC[C@]2(C)C[C@@H](CNc3nc([Si](C)(C)C)n[nH]3)C[C@@H]2N1: 0.0

C11H21NO3Si (±0.3 kcal/mol):

COC(=O)[C@@H]1CC[C@@H](C(=O)C[Si](C)(C)C)N1: 0.0
COC(=O)[C@@H]1CC[C@H](C(=O)C[Si](C)(C)C)N1: 0.0